Conformers, calculated (isolated molecules, atoms numbered as in the SMILES, hydrogens last, machine-learned potential, ±0.1 kcal/mol):

**CO/C=N/OC(=O)CP(C)C**

{"conformer": "1", "shape": "C1-O2-C3-N4 0°; C3-N4-O5-C6 -170°; N4-O5-C6-O7 4°; O5-C6-C8-P9 98°; C6-C8-P9-C10 60°", "delta_e_kcal_per_mol": 0.00}
{"conformer": "2", "shape": "C1-O2-C3-N4 -1°; C3-N4-O5-C6 -178°; N4-O5-C6-O7 3°; O5-C6-C8-P9 97°; C6-C8-P9-C10 57°", "delta_e_kcal_per_mol": 0.04}
{"conformer": "3", "shape": "C1-O2-C3-N4 0°; C3-N4-O5-C6 178°; N4-O5-C6-O7 -179°; O5-C6-C8-P9 95°; C6-C8-P9-C10 -41°", "delta_e_kcal_per_mol": 1.19}
{"conformer": "4", "shape": "C1-O2-C3-N4 0°; C3-N4-O5-C6 162°; N4-O5-C6-O7 -1°; O5-C6-C8-P9 93°; C6-C8-P9-C10 73°", "delta_e_kcal_per_mol": 1.22}
{"conformer": "5", "shape": "C1-O2-C3-N4 -2°; C3-N4-O5-C6 -172°; N4-O5-C6-O7 179°; O5-C6-C8-P9 81°; C6-C8-P9-C10 70°", "delta_e_kcal_per_mol": 1.92}

**CO/C=N\OC(=O)CP(C)C**

{"conformer": "1", "shape": "C1-O2-C3-N4 178°; C3-N4-O5-C6 179°; N4-O5-C6-O7 2°; O5-C6-C8-P9 97°; C6-C8-P9-C10 -43°", "delta_e_kcal_per_mol": 0.00}
{"conformer": "2", "shape": "C1-O2-C3-N4 179°; C3-N4-O5-C6 173°; N4-O5-C6-O7 1°; O5-C6-C8-P9 96°; C6-C8-P9-C10 59°", "delta_e_kcal_per_mol": 0.02}
{"conformer": "3", "shape": "C1-O2-C3-N4 -180°; C3-N4-O5-C6 176°; N4-O5-C6-O7 1°; O5-C6-C8-P9 94°; C6-C8-P9-C10 73°", "delta_e_kcal_per_mol": 1.47}
{"conformer": "4", "shape": "C1-O2-C3-N4 -6°; C3-N4-O5-C6 178°; N4-O5-C6-O7 178°; O5-C6-C8-P9 -95°; C6-C8-P9-C10 -59°", "delta_e_kcal_per_mol": 1.48}

**CO/C=N\OC(=O)CS**

{"conformer": "1", "shape": "C1-O2-C3-N4 179°; C3-N4-O5-C6 -179°; N4-O5-C6-O7 -2°; O5-C6-C8-S9 145°; C6-C8-S9-H16 43°", "delta_e_kcal_per_mol": 0.00}
{"conformer": "2", "shape": "C1-O2-C3-N4 180°; C3-N4-O5-C6 172°; N4-O5-C6-O7 0°; O5-C6-C8-S9 70°; C6-C8-S9-H16 -65°", "delta_e_kcal_per_mol": 0.15}
{"conformer": "3", "shape": "C1-O2-C3-N4 179°; C3-N4-O5-C6 -179°; N4-O5-C6-O7 178°; O5-C6-C8-S9 -78°; C6-C8-S9-H16 74°", "delta_e_kcal_per_mol": 0.20}
{"conformer": "4", "shape": "C1-O2-C3-N4 179°; C3-N4-O5-C6 179°; N4-O5-C6-O7 178°; O5-C6-C8-S9 -171°; C6-C8-S9-H16 -26°", "delta_e_kcal_per_mol": 0.57}

**CO/C=N/OC(=O)Cc1ccco1**

{"conformer": "1", "shape": "C1-O2-C3-N4 0°; C3-N4-O5-C6 -173°; N4-O5-C6-O7 2°; O5-C6-C8-C9 -35°; C6-C8-C9-C10 114°", "delta_e_kcal_per_mol": 0.00}
{"conformer": "2", "shape": "C1-O2-C3-N4 0°; C3-N4-O5-C6 -169°; N4-O5-C6-O7 1°; O5-C6-C8-C9 170°; C6-C8-C9-C10 107°", "delta_e_kcal_per_mol": 0.17}
{"conformer": "3", "shape": "C1-O2-C3-N4 1°; C3-N4-O5-C6 178°; N4-O5-C6-O7 -1°; O5-C6-C8-C9 131°; C6-C8-C9-C10 16°", "delta_e_kcal_per_mol": 0.23}
{"conformer": "4", "shape": "C1-O2-C3-N4 0°; C3-N4-O5-C6 -179°; N4-O5-C6-O7 -2°; O5-C6-C8-C9 -70°; C6-C8-C9-C10 -89°", "delta_e_kcal_per_mol": 0.25}
{"conformer": "5", "shape": "C1-O2-C3-N4 -1°; C3-N4-O5-C6 -165°; N4-O5-C6-O7 1°; O5-C6-C8-C9 -110°; C6-C8-C9-C10 -109°", "delta_e_kcal_per_mol": 0.32}

**CO/C=N\OC(=O)Cc1ccco1**

{"conformer": "1", "shape": "C1-O2-C3-N4 -15°; C3-N4-O5-C6 164°; N4-O5-C6-O7 -5°; O5-C6-C8-C9 30°; C6-C8-C9-C10 -115°", "delta_e_kcal_per_mol": 0.00}
{"conformer": "2", "shape": "C1-O2-C3-N4 179°; C3-N4-O5-C6 176°; N4-O5-C6-O7 -1°; O5-C6-C8-C9 39°; C6-C8-C9-C10 -114°", "delta_e_kcal_per_mol": 0.47}
{"conformer": "3", "shape": "C1-O2-C3-N4 -180°; C3-N4-O5-C6 174°; N4-O5-C6-O7 -3°; O5-C6-C8-C9 -56°; C6-C8-C9-C10 117°", "delta_e_kcal_per_mol": 0.57}
{"conformer": "4", "shape": "C1-O2-C3-N4 -177°; C3-N4-O5-C6 -178°; N4-O5-C6-O7 4°; O5-C6-C8-C9 76°; C6-C8-C9-C10 89°", "delta_e_kcal_per_mol": 0.75}
{"conformer": "5", "shape": "C1-O2-C3-N4 -180°; C3-N4-O5-C6 178°; N4-O5-C6-O7 1°; O5-C6-C8-C9 90°; C6-C8-C9-C10 63°", "delta_e_kcal_per_mol": 0.94}

**CO/C=N/OC(C)=O**

{"conformer": "1", "shape": "C1-O2-C3-N4 0°; C3-N4-O5-C6 179°; N4-O5-C6-C7 180°", "delta_e_kcal_per_mol": 0.00}
{"conformer": "2", "shape": "C1-O2-C3-N4 0°; C3-N4-O5-C6 180°; N4-O5-C6-C7 0°", "delta_e_kcal_per_mol": 0.58}
{"conformer": "3", "shape": "C1-O2-C3-N4 -180°; C3-N4-O5-C6 179°; N4-O5-C6-C7 0°", "delta_e_kcal_per_mol": 5.12}
{"conformer": "4", "shape": "C1-O2-C3-N4 -179°; C3-N4-O5-C6 -179°; N4-O5-C6-C7 180°", "delta_e_kcal_per_mol": 5.91}